Enthalpies of homolysis (calculated, gas phase, 298.15 K, some bonds left out, from a machine-learned potential, ±0.02 eV)

O=[N+]([O-])c1ccc(-c2cccnc2Cl)cc1:

bond	radicals formed	enthalpy of homolysis (eV)
C-C	O=[N+]([O-])c1cc[c]cc1 + Clc1[c]cccn1	5.126
C-H	O=[N+]([O-])c1[c]cc(-c2cccnc2Cl)cc1 + [H]	5.016
C-H	O=[N+]([O-])c1ccc(-c2c[c]cnc2Cl)cc1 + [H]	4.957
C-H	O=[N+]([O-])c1c[c]c(-c2cccnc2Cl)cc1 + [H]	4.928
C-H	O=[N+]([O-])c1ccc(-c2[c]ccnc2Cl)cc1 + [H]	4.896
C-H	O=[N+]([O-])c1ccc(-c2cc[c]nc2Cl)cc1 + [H]	4.710
C-Cl	O=[N+]([O-])c1ccc(-c2[c]nccc2)cc1 + [Cl]	3.916
C-N	O=[N+][O-] + Clc1ncccc1-c1cc[c]cc1	3.184

CC(C)n1nnnc1F:

bond	radicals formed	enthalpy of homolysis (eV)
C-F	CC(C)n1[c]nnn1 + [F]	5.612
C-H	[CH2]C(C)n1nnnc1F + [H]	4.497
C-H	C[C](C)n1nnnc1F + [H]	4.303
C-N	C[CH]C + FC1=NN=N[N]1	4.127
C-C	[CH3] + C[CH]n1nnnc1F	3.721

CS(=O)C(O)C(O)C=O:

bond	radicals formed	enthalpy of homolysis (eV)
O-H	CS(=O)C(O)C([O])C=O + [H]	4.789
C-H	[CH2]S(=O)C(O)C(O)C=O + [H]	4.420
C-O	CS(=O)[CH]C(O)C=O + [OH]	4.219
C-H	CS(=O)C(O)C(O)[C]=O + [H]	4.036
C-H	CS(=O)[C](O)C(O)C=O + [H]	4.021
C-O	CS(=O)C(O)[CH]C=O + [OH]	3.802
C-C	CS(=O)C(O)[CH]O + [CH]=O	3.412
C-H	CS(=O)C(O)[C](O)C=O + [H]	3.378
C-C	CS(=O)[CH]O + O=C[CH]O	2.867
C-S	[CH3] + O=CC(O)C(O)[S]=O	2.477
C-S	C[S]=O + O=CC(O)[CH]O	2.227

CCCNS(=O)(=O)CC:

bond	radicals formed	enthalpy of homolysis (eV)
C-H	[CH2]CS(=O)(=O)NCCC + [H]	4.413
C-H	[CH2]CCNS(=O)(=O)CC + [H]	4.412
C-H	C[CH]S(=O)(=O)NCCC + [H]	4.342
N-H	CCC[N]S(=O)(=O)CC + [H]	4.322
C-H	C[CH]CNS(=O)(=O)CC + [H]	4.318
C-H	CC[CH]NS(=O)(=O)CC + [H]	4.103
C-C	[CH2]S(=O)(=O)NCCC + [CH3]	4.039
C-C	[CH3] + [CH2]CNS(=O)(=O)CC	3.925
C-N	[CH2]CC + CCS([NH])(=O)=O	3.843
C-C	[CH2]C + [CH2]NS(=O)(=O)CC	3.674
N-S	CCC[NH] + CC[S](=O)=O	3.245
C-S	CCCN[S](=O)=O + [CH2]C	3.238

COC(CCl)=NCOC(F)(F)F:

bond	radicals formed	enthalpy of homolysis (eV)
C-F	COC(CCl)=NCO[C](F)F + [F]	5.542
C-O	COC(CCl)=NC[O] + F[C](F)F	4.433
C-H	[CH2]OC(CCl)=NCOC(F)(F)F + [H]	4.342
C-O	C[O] + FC(F)(F)OCN=[C]CCl	4.276
C-H	COC([CH]Cl)=NCOC(F)(F)F + [H]	4.016
C-C	CO[C]=NCOC(F)(F)F + [CH2]Cl	3.920
C-O	[CH2]N=C(CCl)OC + [O]C(F)(F)F	3.817
C-H	COC(CCl)=N[CH]OC(F)(F)F + [H]	3.758
C-N	COC(=[N])CCl + [CH2]OC(F)(F)F	3.586
C-Cl	[CH2]C(=NCOC(F)(F)F)OC + [Cl]	3.258
C-O	[CH3] + [O]C(CCl)=NCOC(F)(F)F	3.226

CC(C)(C)N1CCC(C(=O)O)CC1:

bond	radicals formed	enthalpy of homolysis (eV)
C-O	CC(C)(C)N1CCC([C]=O)CC1 + [OH]	4.732
O-H	CC(C)(C)N1CCC(C([O])=O)CC1 + [H]	4.725
C-H	[CH2]C(C)(C)N1CCC(C(=O)O)CC1 + [H]	4.385
C-H	CC(C)(C)N1C[CH]C(C(=O)O)CC1 + [H]	4.367
C-H	CC(C)(C)N1[CH]CC(C(=O)O)CC1 + [H]	4.005
C-C	CC(C)(C)N1CC[CH]CC1 + O=[C]O	3.998
C-H	CC(C)(C)N1CC[C](C(=O)O)CC1 + [H]	3.933
C-C	[CH3] + C[C](C)N1CCC(C(=O)O)CC1	3.512
C-N	C[C](C)C + O=C(O)C1CC[N]CC1	3.307

NC(=O)c1ccc(C2CC2)o1:

bond	radicals formed	enthalpy of homolysis (eV)
C-C	NC(=O)c1cc[c]o1 + [CH]1CC1	5.276
C-H	NC(=O)c1[c]cc(C2CC2)o1 + [H]	5.231
C-H	NC(=O)c1c[c]c(C2CC2)o1 + [H]	5.201
N-H	[NH]C(=O)c1ccc(C2CC2)o1 + [H]	4.890
C-C	N[C]=O + [c]1ccc(C2CC2)o1	4.774
C-H	NC(=O)c1ccc(C2[CH]C2)o1 + [H]	4.726
C-N	[NH2] + O=[C]c1ccc(C2CC2)o1	4.304
C-H	NC(=O)c1ccc([C]2CC2)o1 + [H]	4.112

CS(=O)(=O)C(Br)CC(F)F:

bond	radicals formed	enthalpy of homolysis (eV)
C-F	CS(=O)(=O)C(Br)C[CH]F + [F]	5.204
C-H	[CH2]S(=O)(=O)C(Br)CC(F)F + [H]	4.536
C-H	CS(=O)(=O)C(Br)C[C](F)F + [H]	4.408
C-H	CS(=O)(=O)C(Br)[CH]C(F)F + [H]	4.381
C-H	CS(=O)(=O)[C](Br)CC(F)F + [H]	4.192
C-C	[CH2]C(Br)S(C)(=O)=O + F[CH]F	4.034
C-C	CS(=O)(=O)[CH]Br + [CH2]C(F)F	3.923
C-S	[CH3] + O=[S](=O)C(Br)CC(F)F	3.199
C-Br	CS(=O)(=O)[CH]CC(F)F + [Br]	2.906
C-S	C[S](=O)=O + FC(F)C[CH]Br	2.860